## Electron affinities of radicals, computed (isolated molecules, 298.15 K, ±0.5 kcal/mol)

{"radical": "[O]C(=O)CC#CCF", "anion": "O=C([O-])CC#CCF", "electron_affinity_kcal_per_mol": 87.1}
{"radical": "O=C(O)[CH]C#CCF", "anion": "O=C(O)[CH-]C#CCF", "electron_affinity_kcal_per_mol": 57.0}